Deprotonation enthalpy by substituent (computed, isolated molecules, 298.15 K, from a machine-learned potential, ±0.02 eV)

substituent      molecule                product                     deprotonation enthalpy (eV)
carboxy          COC(=O)CSCC(=O)O        COC(=O)[CH-]SCC(=O)O        14.708
carbamoyl        COC(=O)CSCC(N)=O        COC(=O)[CH-]SCC(N)=O        14.957
acetamido        COC(=O)CSCNC(C)=O       COC(=O)[CH-]SCNC(C)=O       14.971
methylsulfonyl   COC(=O)CSCS(C)(=O)=O    COC(=O)[CH-]SCS(C)(=O)=O    14.989
nitro            COC(=O)CSC[N+](=O)[O-]  COC(=O)[CH-]SC[N+](=O)[O-]  15.017
cyano            COC(=O)CSCC#N           COC(=O)[CH-]SCC#N           15.092
hydroxymethyl    COC(=O)CSCCO            COC(=O)[CH-]SCCO            15.143
2-hydroxyethyl   COC(=O)CSCCCO           COC(=O)[CH-]SCCCO           15.155
bromo            COC(=O)CSCBr            COC(=O)[CH-]SCBr            15.211
hydroxy          COC(=O)CSCO             COC(=O)[CH-]SCO             15.218
trifluoromethyl  COC(=O)CSCC(F)(F)F      COC(=O)[CH-]SCC(F)(F)F      15.224
acetyl           COC(=O)CSCC(C)=O        COC(=O)[CH-]SCC(C)=O        15.232
formyl           COC(=O)CSCC=O           COC(=O)[CH-]SCC=O           15.263
chloro           COC(=O)CSCCl            COC(=O)[CH-]SCCl            15.265
mercapto         COC(=O)CSCS             COC(=O)[CH-]SCS             15.284
acetoxy          COC(=O)CSCOC(C)=O       COC(=O)[CH-]SCOC(C)=O       15.285
methoxycarbonyl  COC(=O)CSCC(=O)OC       COC(=O)[CH-]SCC(=O)OC       15.353
fluoro           COC(=O)CSCF             COC(=O)[CH-]SCF             15.366
aminomethyl      COC(=O)CSCCN            COC(=O)[CH-]SCCN            15.368
methylthio       COC(=O)CSCSC            COC(=O)[CH-]SCSC            15.371
amino            COC(=O)CSCN             COC(=O)[CH-]SCN             15.411
ethynyl          C#CCSCC(=O)OC           C#CCS[CH-]C(=O)OC           15.411
benzyl           COC(=O)CSCCc1ccccc1     COC(=O)[CH-]SCCc1ccccc1     15.434
phenyl           COC(=O)CSCc1ccccc1      COC(=O)[CH-]SCc1ccccc1      15.444
dimethylamino    COC(=O)CSCN(C)C         COC(=O)[CH-]SCN(C)C         15.477
methoxy          COCSCC(=O)OC            COCS[CH-]C(=O)OC            15.483
tert-butyl       COC(=O)CSCC(C)(C)C      COC(=O)[CH-]SCC(C)(C)C      15.488
isopropyl        COC(=O)CSCC(C)C         COC(=O)[CH-]SCC(C)C         15.532
ethyl            CCCSCC(=O)OC            CCCS[CH-]C(=O)OC            15.534
cyclopropyl      COC(=O)CSCC1CC1         COC(=O)[CH-]SCC1CC1         15.553
methyl           CCSCC(=O)OC             CCS[CH-]C(=O)OC             15.556
vinyl            C=CCSCC(=O)OC           C=CCS[CH-]C(=O)OC           15.588
H                COC(=O)CSC              COC(=O)[CH-]SC              15.606